Calculated isomers (isolated molecules, 298.15 K, ±1.2 kJ/mol):

**C12H20BN7O4**

| isomer | ΔH relative to the lowest isomer listed (kJ/mol) |
| --- | --- |
| CC(C)(C)C[C@@H](Nc1c[nH]c(B(O)O/C=N\O)n1)Oc1nnc[nH]1 | 0 |
| CC(C)(C)C[C@@H](Nc1c[nH]c(B(O)O/C=N/O)n1)Oc1nnc[nH]1 | 3 |

**C7H16BrN3O2**

| isomer | ΔH relative to the lowest isomer listed (kJ/mol) |
| --- | --- |
| CN1CCN[C@@](Br)([C@@H](O)NO)CC1 | 0 |
| CN1CCN[C@@](Br)([C@H](O)NO)CC1 | 9 |

**C13H19F3O3**

| isomer | ΔH relative to the lowest isomer listed (kJ/mol) |
| --- | --- |
| CCCO[C@@]12CC[C@@H]1C[C@@H](OC(F)(F)F)[C@@H]2C(C)=O | 0 |
| CCCO[C@@]12CC[C@@H]1C[C@H](OC(F)(F)F)[C@H]2C(C)=O | 6 |
| CCCO[C@@]12CC[C@@H]1C[C@H](OC(F)(F)F)[C@@H]2C(C)=O | 10 |
| CCCO[C@@]12CC[C@H]1C[C@@H](OC(F)(F)F)[C@@H]2C(C)=O | 86 |